Distorted molecules, calculated positions (Å) and forces (kJ/mol/Å, ±0.9). Atoms in the order of the SMILES, hydrogens last

CCC#CCc1ccc(C#N)cc1

Energy above the relaxed shape: 685.8 kJ/mol

{"atoms": ["C", "C", "C", "C", "C", "C", "C", "C", "C", "C", "N", "C", "C", "H", "H", "H", "H", "H", "H", "H", "H", "H", "H", "H"],
 "positions": [[1.425, 2.822, -2.301], [0.681, 3.443, -1.175], [0.061, 2.627, -0.231], [-0.501, 1.912, 0.723], [-0.835, 0.693, 1.68], [-0.821, -0.446, 1.244], [0.42, -1.274, 1.488], [0.693, -2.607, 1.203], [-0.26, -3.175, 0.203], [0.095, -4.586, -0.164], [0.04, -5.581, -0.513], [-1.352, -2.459, -0.121], [-1.613, -1.068, 0.395], [0.72, 2.126, -2.73], [1.705, 3.442, -2.967], [2.071, 2.095, -1.808], [1.334, 4.183, -0.599], [0.021, 4.119, -1.429], [-1.996, 1.051, 1.787], [-0.355, 1.032, 2.678], [1.275, -0.846, 2.142], [1.542, -3.092, 1.311], [-2.17, -3.111, -0.716], [-2.574, -0.646, 0.219]],
 "forces": [[-288.5, -571.2, 476.4], [389.0, 138.0, 183.3], [-371.3, -599.3, 685.5], [359.8, 194.2, -461.3], [-366.1, 1911.1, 602.3], [606.6, -1583.9, -453.0], [196.6, 28.8, 247.3], [-620.2, 341.7, -374.4], [343.0, -106.7, 267.5], [-162.5, 1685.9, 480.1], [-7.5, -1532.7, -512.5], [-319.5, -9.3, -109.8], [-183.6, -384.7, -187.4], [-39.4, -12.2, -71.3], [263.2, 396.8, -417.3], [105.5, 55.3, -62.7], [-3.9, -111.4, -39.2], [-366.4, 314.4, -220.8], [204.6, -89.1, 43.7], [-59.8, -117.9, -151.2], [-168.1, -5.3, -95.3], [383.1, -181.1, 116.8], [167.6, 218.2, 112.4], [-62.2, 20.4, -59.3]]}

Bond to hydrogen, length, relaxed length, force on H away from its neighbour:
C1–H14 1.080 1.088 61.9
C1–H15 0.952 1.088 627.7
C1–H16 1.090 1.088 -2.7
C2–H17 1.143 1.090 -94.1
C2–H18 0.978 1.090 521.8
C5–H19 1.220 1.090 -217.1
C5–H20 1.158 1.091 -189.6
C7–H21 1.158 1.082 -179.8
C8–H22 0.984 1.081 432.7
C12–H23 1.203 1.081 -287.7
C13–H24 1.064 1.081 74.1

C#CCCN(C)/C=C\c1ccncc1

Energy above the relaxed shape: 177.8 kJ/mol

{"atoms": ["C", "C", "C", "C", "N", "C", "C", "C", "C", "C", "C", "N", "C", "C", "H", "H", "H", "H", "H", "H", "H", "H", "H", "H", "H", "H", "H", "H"],
 "positions": [[0.504, 1.736, 2.833], [1.202, 1.913, 1.915], [2.055, 2.223, 0.801], [2.61, 0.926, 0.114], [1.615, 0.06, -0.35], [0.916, 0.492, -1.593], [1.214, -1.142, 0.314], [0.17, -1.772, 0.372], [-1.194, -1.463, -0.07], [-1.695, -0.126, 0.015], [-2.972, 0.119, -0.479], [-3.873, -0.765, -1.023], [-3.381, -1.934, -1.155], [-2.048, -2.361, -0.704], [-0.26, 1.464, 3.597], [1.58, 2.851, 0.056], [2.917, 2.883, 1.06], [3.21, 0.436, 0.884], [3.221, 1.186, -0.739], [0.46, -0.366, -1.996], [0.126, 1.174, -1.274], [1.582, 0.838, -2.259], [2.084, -1.383, 0.988], [0.129, -2.728, 0.889], [-1.108, 0.633, 0.5], [-3.386, 1.169, -0.298], [-3.995, -2.69, -1.64], [-1.647, -3.414, -0.785]],
 "forces": [[-396.7, -141.5, 434.0], [230.8, 109.8, -290.2], [159.9, 28.7, -100.3], [21.1, 68.9, 122.1], [-219.5, -192.2, -142.3], [-168.2, -111.3, 426.1], [980.2, 649.6, 79.6], [-838.3, -544.5, 46.7], [-54.7, 154.7, -141.3], [-79.8, -132.1, -49.5], [-100.6, 224.9, 110.7], [88.3, 263.1, 57.4], [241.4, -372.9, 12.7], [-34.0, -57.5, 9.7], [131.3, 50.9, -105.9], [-66.7, -13.3, -15.8], [-41.0, -68.7, 34.9], [12.2, -17.9, -22.5], [47.3, 36.6, -4.6], [-67.8, -99.9, -53.7], [8.6, 35.1, -75.1], [221.5, 161.7, -212.0], [-89.7, -39.4, -73.4], [61.2, 9.3, 13.4], [-4.2, 27.9, 2.0], [53.8, -147.5, -48.7], [1.6, 5.1, 11.0], [-97.7, 112.8, -24.7]]}

Bond to hydrogen, length, relaxed length, force on H away from its neighbour:
C1–H15 1.114 1.062 -175.1
C3–H16 1.084 1.092 32.4
C3–H17 1.116 1.091 -64.2
C4–H18 1.092 1.090 -1.1
C4–H19 1.081 1.093 39.2
C6–H20 1.052 1.088 131.4
C6–H21 1.091 1.093 -6.2
C6–H22 1.003 1.091 343.5
C7–H23 1.127 1.085 -104.8
C8–H24 1.088 1.082 -4.1
C10–H25 1.075 1.082 18.3
C11–H26 1.143 1.082 -162.7
C13–H27 1.088 1.083 -9.4
C14–H28 1.130 1.081 -138.1

CC(=O)C[C@@](O)([SiH3])C#N

Energy above the relaxed shape: 99.0 kJ/mol

{"atoms": ["C", "C", "O", "C", "C", "O", "Si", "C", "N", "H", "H", "H", "H", "H", "H", "H", "H", "H"],
 "positions": [[0.099, -0.991, 2.668], [-0.52, -0.446, 1.455], [-1.734, -0.321, 1.329], [0.353, 0.047, 0.328], [-0.236, 0.342, -0.994], [-1.273, 1.347, -0.957], [0.896, 1.031, -2.359], [-0.81, -0.931, -1.517], [-1.255, -1.991, -1.97], [0.872, -0.351, 3.098], [0.515, -1.945, 2.421], [-0.74, -1.137, 3.383], [0.865, 0.973, 0.724], [1.22, -0.629, 0.219], [-1.922, 1.001, -0.182], [0.244, 1.329, -3.505], [1.495, 2.346, -1.719], [2.014, 0.073, -2.436]],
 "forces": [[-91.7, 3.0, 119.8], [-139.6, 107.9, -153.0], [49.2, -19.3, 28.3], [275.1, 65.8, 149.7], [-187.8, -9.6, -126.0], [-169.9, -144.5, 274.3], [254.5, 81.0, 360.4], [-237.8, -543.8, -241.4], [240.1, 559.7, 236.9], [-7.7, -5.6, -17.8], [43.1, -62.3, -2.2], [76.4, 4.7, -26.6], [-56.8, -56.2, -29.1], [-34.7, -1.7, -6.6], [188.7, 106.5, -237.0], [-139.7, 34.0, -229.9], [-57.6, -115.8, -65.2], [-4.0, -4.0, -34.5]]}

Bond to hydrogen, length, relaxed length, force on H away from its neighbour:
C1–H10 1.092 1.089 -15.7
C1–H11 1.070 1.091 72.8
C1–H12 1.112 1.085 -75.4
C4–H13 1.130 1.094 -82.0
C4–H14 1.105 1.092 -25.5
O6–H15 1.068 0.967 -321.0
Si7–H16 1.352 1.470 269.8
Si7–H17 1.580 1.472 -144.6
Si7–H18 1.474 1.474 1.4

COC(F)(Cc1ccc(C)cc1)OC

Energy above the relaxed shape: 222.3 kJ/mol

{"atoms": ["C", "O", "C", "F", "C", "C", "C", "C", "C", "C", "C", "C", "O", "C", "H", "H", "H", "H", "H", "H", "H", "H", "H", "H", "H", "H", "H", "H", "H"],
 "positions": [[-0.973, -3.098, -1.924], [-0.552, -1.66, -1.964], [-1.519, -0.759, -1.504], [-2.531, -0.684, -2.32], [-0.884, 0.594, -1.439], [0.272, 0.784, -0.416], [1.4, 0.032, -0.393], [2.427, 0.283, 0.503], [2.252, 1.232, 1.582], [3.234, 1.256, 2.601], [1.025, 1.935, 1.612], [0.021, 1.758, 0.65], [-1.993, -1.175, -0.216], [-2.923, -0.33, 0.373], [-1.985, -3.14, -2.318], [-0.987, -3.357, -0.929], [-0.214, -3.664, -2.494], [-0.386, 0.739, -2.552], [-1.599, 1.307, -1.276], [1.626, -0.57, -1.299], [3.303, -0.313, 0.467], [4.203, 1.262, 2.22], [3.121, 0.678, 3.39], [3.142, 2.402, 3.094], [0.781, 2.677, 2.419], [-0.839, 2.258, 0.684], [-3.29, -0.971, 1.21], [-3.727, -0.207, -0.353], [-2.405, 0.524, 0.753]],
 "forces": [[41.5, 223.1, -174.5], [-104.5, -85.0, 21.0], [250.0, -84.2, 263.3], [-216.3, -25.0, -168.6], [470.9, -76.9, -251.4], [-338.8, 173.4, 134.0], [170.9, -23.4, -195.5], [-126.5, 137.7, 177.8], [-244.5, -202.0, -323.6], [55.6, 720.3, 31.1], [-47.7, 67.1, 44.8], [475.1, -370.3, -138.5], [166.0, -113.9, -193.5], [-84.6, -173.5, 60.0], [15.3, -36.4, -31.0], [5.0, -85.8, 210.5], [-63.1, 46.7, 21.7], [-140.8, -12.3, 252.0], [-174.5, 179.2, 17.9], [-34.6, 0.6, 97.6], [76.9, -28.2, -2.7], [164.9, -41.2, -52.5], [-58.9, -304.0, 327.3], [40.0, -264.5, -92.0], [62.5, -79.2, -63.3], [-310.3, 193.8, 12.1], [-2.1, 93.4, -40.8], [-16.7, 79.7, 40.1], [-30.8, 90.8, 17.1]]}

Bond to hydrogen, length, relaxed length, force on H away from its neighbour:
C1–H15 1.087 1.087 -1.6
C1–H16 1.028 1.087 225.2
C1–H17 1.105 1.085 -78.4
C5–H18 1.228 1.090 -287.0
C5–H19 1.023 1.089 249.8
C7–H20 1.111 1.080 -87.0
C8–H21 1.060 1.082 79.5
C10–H22 1.041 1.089 172.4
C10–H23 0.985 1.091 447.5
C10–H24 1.251 1.089 -281.5
C11–H25 1.123 1.082 -111.4
C12–H26 0.995 1.083 365.9
C14–H27 1.116 1.086 -83.5
C14–H28 1.090 1.088 -5.4
C14–H29 1.069 1.089 63.7

COC[C@@H]1C(=O)N[C@@H]1C1CC1

Energy above the relaxed shape: 177.0 kJ/mol

{"atoms": ["C", "O", "C", "C", "C", "O", "N", "C", "C", "C", "C", "H", "H", "H", "H", "H", "H", "H", "H", "H", "H", "H", "H", "H"],
 "positions": [[1.232, 0.26, -2.893], [0.138, 0.126, -2.028], [-0.009, 1.168, -1.109], [-1.163, 0.906, -0.176], [-1.499, 1.938, 0.863], [-1.711, 3.06, 0.85], [-1.434, 0.99, 1.827], [-0.873, -0.105, 0.881], [0.362, -0.742, 1.202], [0.786, -1.956, 0.578], [0.514, -1.895, 1.984], [1.121, 1.2, -3.52], [2.128, 0.388, -2.328], [1.21, -0.58, -3.54], [0.937, 1.333, -0.5], [-0.193, 2.071, -1.641], [-2.087, 0.613, -0.831], [-1.429, 1.078, 2.806], [-1.746, -0.918, 0.899], [1.164, 0.086, 1.367], [-0.055, -2.5, -0.047], [1.775, -2.163, 0.291], [-0.334, -2.378, 2.463], [1.441, -1.966, 2.727]],
 "forces": [[-100.8, 217.5, -40.8], [-53.8, -76.1, 35.3], [101.0, 41.3, 71.1], [-40.5, -94.7, -395.2], [116.9, -505.2, -18.8], [-124.8, 588.9, 4.4], [107.6, -141.6, -33.8], [-615.6, -120.9, 213.2], [314.1, 603.3, -28.0], [-225.7, -325.8, -332.1], [163.3, -267.5, 581.1], [7.8, -87.2, 47.8], [91.8, -28.2, 29.4], [31.1, -72.0, -40.4], [-74.8, -25.6, -61.9], [-11.1, 105.3, -48.0], [153.3, 54.8, 114.9], [2.0, 12.0, 126.5], [182.9, 114.2, -26.8], [-103.9, -153.7, -32.0], [192.7, 113.5, 106.7], [87.6, 11.0, -59.3], [-5.8, 2.8, -43.6], [-195.2, 33.9, -169.8]]}

Bond to hydrogen, length, relaxed length, force on H away from its neighbour:
C1–H12 1.135 1.094 -99.4
C1–H13 1.067 1.095 89.3
C1–H14 1.061 1.086 81.0
C3–H15 1.137 1.096 -99.1
C3–H16 1.064 1.097 115.3
C4–H17 1.170 1.089 -199.1
N7–H18 0.983 1.006 127.1
C8–H19 1.193 1.091 -212.1
C9–H20 1.164 1.081 -185.4
C10–H21 1.181 1.081 -246.1
C10–H22 1.050 1.079 96.5
C11–H23 1.087 1.080 -15.9
C11–H24 1.190 1.078 -260.1

CCC[C@@H](Cl)OC(F)(F)F

Energy above the relaxed shape: 255.2 kJ/mol

{"atoms": ["C", "C", "C", "C", "Cl", "O", "C", "F", "F", "F", "H", "H", "H", "H", "H", "H", "H", "H"],
 "positions": [[1.357, -1.082, 2.213], [0.502, -0.352, 1.208], [0.847, -0.472, -0.331], [0.035, 0.437, -1.295], [0.808, 0.225, -2.846], [-1.221, -0.033, -1.457], [-2.172, 1.001, -1.418], [-3.33, 0.46, -1.461], [-1.909, 1.696, -2.598], [-2.138, 1.85, -0.295], [1.201, -2.215, 1.817], [2.201, -0.78, 2.071], [0.983, -0.958, 3.217], [-0.644, -0.367, 1.262], [0.548, 0.819, 1.475], [1.93, -0.171, -0.411], [0.693, -1.517, -0.423], [0.12, 1.52, -0.933]],
 "forces": [[-1034.9, -588.7, -108.5], [-264.3, 525.5, -62.6], [100.1, 139.4, 253.6], [291.3, 2.7, 175.4], [76.8, 44.0, -116.3], [-329.8, 131.6, 194.1], [210.5, 11.0, -107.1], [-92.9, -6.1, -6.0], [-106.2, 18.5, 219.7], [39.1, -153.0, -245.6], [90.5, 207.5, 151.3], [959.1, 283.3, -105.0], [5.9, -11.9, 13.9], [140.7, -107.8, 36.8], [40.0, -194.7, -51.2], [-99.9, -61.0, -30.2], [5.5, -94.8, -140.3], [-31.7, -145.4, -72.1]]}

Bond to hydrogen, length, relaxed length, force on H away from its neighbour:
C1–H11 1.210 1.090 -255.4
C1–H12 0.908 1.089 1002.6
C1–H13 1.079 1.088 9.5
C2–H14 1.147 1.089 -137.4
C2–H15 1.202 1.092 -199.5
C3–H16 1.127 1.091 -110.2
C3–H17 1.060 1.091 104.8
C4–H18 1.145 1.088 -162.7